Enthalpies of isomers (computed, gas phase, 298.15 K):

**C6H8FN (±0.008 eV)**

isomer: enthalpy above the lowest of these (eV)
C=C/N=C\C=C/CF: 0.288
C=C/N=C\C=C\CF: 0.160
C=C/N=C/C=C\CF: 0.068
C=C/N=C/C=C/CF: 0.000

**C9H16F3NO (±0.03 eV)**

CN(C)[C@@]1(C(F)(F)F)CCCOCC1: 1.772
CC(C)(C)N1CCO[C@@H](C(F)(F)F)C1: 1.280
CC(C)(C)[C@@H]1CN(C(F)(F)F)CCO1: 0.962
CC(C)(OC(F)(F)F)[C@@H]1CCCNC1: 0.736
C[C@@H]1CC[C@@H](C[C@H](O)C(F)(F)F)CN1: 0.660
CC[C@@H](CCNC(C)=O)CC(F)(F)F: 0.000

**C11H19NO (±0.01 eV)**

CC(=O)N1C[C@@H]2CCC[C@H]2C[C@H]1C: 0.182
CC(=O)N1C[C@@H]2CCC[C@H]2C[C@@H]1C: 0.036
CC(=O)N1C[C@@H]2CCC[C@@H]2C[C@@H]1C: 0.003
CC(=O)N1C[C@@H]2CCC[C@@H]2C[C@H]1C: 0.000

**C11H18N2OS (±0.03 eV)**

NCN1C[C@@]23CC[C@](S)(C=O)C[C@@H]2C[C@@H]13: 2.576
O/N=C\[C@@]12CCCS[C@@]13NCC[C@H]3CC2: 2.040
OCCC1(SCc2cn[nH]c2)CCCC1: 1.277
O[C@@H](c1ncc[nH]1)C1CCCSCCC1: 0.686
CC(C)(C)CNC(=O)[C@@H](N)c1cccs1: 0.000

**C14H13F3 (±0.012 eV)**

FC(F)(F)c1ccc(/C=C\C=C/C2CC2)cc1: 0.149
FC(F)(F)c1ccc(/C=C/C=C\C2CC2)cc1: 0.064
FC(F)(F)c1ccc(/C=C\C=C\C2CC2)cc1: 0.037
FC(F)(F)c1ccc(/C=C/C=C/C2CC2)cc1: 0.000

**C11H10F3NO3 (±0.03 eV)**

O=[N+]([O-])c1ccc2c(c1)C[C@@H](OC(F)(F)F)CC2: 2.990
O=C(CCO)O/N=C/c1ccc(C(F)(F)F)cc1: 2.197
O=C(OC[C@@H]1C[C@H]1OC(F)(F)F)c1cccnc1: 1.675
CC(=O)CN(C(=O)O)c1ccc(C(F)(F)F)cc1: 0.082
COC(=O)CC(=O)Nc1cccc(C(F)(F)F)c1: 0.037
COC(=O)c1cccc(NC(=O)CC(F)(F)F)c1: 0.000